Reaction energies, computed (gas phase, 298.15 K, machine-learned potential, ±0.8 kcal/mol):

reaction,ΔH (kcal/mol),ΔG (kcal/mol)
CSCc1cccc(B(O)O)c1 + O[N+](=O)[O-] (nitric acid) ⇌ CSCc1cc(B(O)O)ccc1[N+](=O)[O-] + O (water),-27.6,-25.9
CSCc1cccc(B(O)O)c1 + ClCl (chlorine) ⇌ CSC(Cl)c1cccc(B(O)O)c1 + Cl (hydrogen chloride),-28.1,-27.4